Computed conformers of C=C[C@H](OC(=O)CC1CCC1)S(C)(=O)=O (isolated molecules, atoms numbered as in the SMILES, hydrogens last, machine-learned potential, ±0.4 kJ/mol)

conformer,shape,relative energy (kJ/mol)
1,C1-C2-C3-O4 -2°; C2-C3-O4-C5 131°; C3-O4-C5-O6 -11°; O4-C5-C7-C8 -83°; C5-C7-C8-C9 -64°,0.0
2,C1-C2-C3-O4 3°; C2-C3-O4-C5 141°; C3-O4-C5-O6 0°; O4-C5-C7-C8 -73°; C5-C7-C8-C9 178°,4.3
3,C1-C2-C3-O4 -130°; C2-C3-O4-C5 141°; C3-O4-C5-O6 -9°; O4-C5-C7-C8 -80°; C5-C7-C8-C9 -172°,6.7
4,C1-C2-C3-O4 -2°; C2-C3-O4-C5 135°; C3-O4-C5-O6 -7°; O4-C5-C7-C8 -168°; C5-C7-C8-C9 51°,7.4
5,C1-C2-C3-O4 -134°; C2-C3-O4-C5 143°; C3-O4-C5-O6 5°; O4-C5-C7-C8 -89°; C5-C7-C8-C9 56°,8.5